Reaction enthalpies from bond strengths (calculated, gas phase, 298.15 K, bond dissociation enthalpies in kJ/mol, ±1.9 kJ/mol):

CC(C#N)CC#N + C → CCC(C)C#N + C#N: ΔH 29.0 kJ/mol
  broken: C-C in CC(C#N)CC#N 502.6, C-H in C 438.0
  formed: C-C in CCC(C)C#N 383.3, C-H in C#N 528.3